## Computed acidities (isolated molecules, 298.15 K, ±2 kJ/mol)

### COC1CC(N(C)C)C(=O)O1

ion formed	atom	deprotonation enthalpy (kJ/mol)
COC1C[C-](N(C)C)C(=O)O1	C	1522

### CCCC(=O)CC(C)(C)C

ion formed	atom	deprotonation enthalpy (kJ/mol)
CCCC(=O)[CH-]C(C)(C)C	C	1516
CC[CH-]C(=O)CC(C)(C)C	C	1521